**Reaction enthalpies from bond strengths, calculated (isolated molecules, 298.15 K, bond dissociation enthalpies in kcal/mol, ±0.5 kcal/mol)**

OCC=CC(F)(F)F + OO -> OC=CC(F)(F)F + OCO
Broken: C-C in OCC=CC(F)(F)F 99.9, O-O in OO 50.1
Formed: C-O in OC=CC(F)(F)F 112.1, C-O in OCO 98.7
ΔH = 150.0 - 210.8 = -60.8 kcal/mol